Electron affinities of radicals, calculated (isolated molecules, 298.15 K, from a machine-learned potential, ±0.02 eV):

radical	anion	electron affinity (eV)
CC[N]C(=O)NCS	CC[N-]C(=O)NCS	2.716
CCNC(=O)[N]CS	CCNC(=O)[N-]CS	2.711
CCNC(=O)NC[S]	CCNC(=O)NC[S-]	2.699
[O]C(=O)CCC(O)CF	O=C([O-])CCC(O)CF	4.015
O=C(O)[CH]CC(O)CF	O=C(O)[CH-]CC(O)CF	2.316
CC(Br)C[S]	CC(Br)C[S-]	2.498
[C]#CCC1=CC(O)C1	[C-]#CCC1=CC(O)C1	3.127
C#CCC1=CC([O])C1	C#CCC1=CC([O-])C1	2.093